**Reaction thermochemistry, calculated (gas phase, 298.15 K, ±0.6 kcal/mol)**

| reaction | ΔH (kcal/mol) |
| --- | --- |
| CC(=O)CNC(=O)C(N)CO + methanol, CO = COC(C)(O)CNC(=O)C(N)CO | -10.7 |
| CC(=O)CNC(=O)C(N)CO + hydrogen cyanide, C#N = CC(O)(C#N)CNC(=O)C(N)CO | -11.8 |
| NCC[SiH2]O + chlorine, ClCl = NC(Cl)C[SiH2]O + hydrogen chloride, Cl | -33.2 |
| NCC[SiH2]O + chlorine, ClCl = NCC(Cl)[SiH2]O + hydrogen chloride, Cl | -28.8 |